Computed bonds broken and formed (gas phase, 298.15 K, bond dissociation enthalpies in kcal/mol, ±0.5 kcal/mol):

CSCC=CCN(C)C + ClCl → CSC(Cl)C=CCN(C)C + Cl: ΔH -28.4 kcal/mol
  broken: C-H in CSCC=CCN(C)C 82.7, Cl-Cl in ClCl 57.8
  formed: C-Cl in CSC(Cl)C=CCN(C)C 65.9, H-Cl in Cl 103.0